Calculated bond dissociation enthalpy by substituent (gas phase, 298.15 K, machine-learned potential, ±0.03 eV)

substituent: molecule | product | bond dissociation enthalpy (eV)
mercapto: Sc1ccc2ccc(C3CC3)nc2c1 | Sc1ccc2c[c]c(C3CC3)nc2c1 + [H] | 4.908
methyl: Cc1ccc2ccc(C3CC3)nc2c1 | Cc1ccc2c[c]c(C3CC3)nc2c1 + [H] | 4.899
methylthio: CSc1ccc2ccc(C3CC3)nc2c1 | CSc1ccc2c[c]c(C3CC3)nc2c1 + [H] | 4.906
nitro: O=[N+]([O-])c1ccc2ccc(C3CC3)nc2c1 | O=[N+]([O-])c1ccc2c[c]c(C3CC3)nc2c1 + [H] | 4.908
tert-butyl: CC(C)(C)c1ccc2ccc(C3CC3)nc2c1 | CC(C)(C)c1ccc2c[c]c(C3CC3)nc2c1 + [H] | 4.898
formyl: O=Cc1ccc2ccc(C3CC3)nc2c1 | O=Cc1ccc2c[c]c(C3CC3)nc2c1 + [H] | 4.903
aminomethyl: NCc1ccc2ccc(C3CC3)nc2c1 | NCc1ccc2c[c]c(C3CC3)nc2c1 + [H] | 4.897
cyclopropyl: c1cc2ccc(C3CC3)nc2cc1C1CC1 | [c]1cc2ccc(C3CC3)cc2nc1C1CC1 + [H] | 4.900
ethynyl: C#Cc1ccc2ccc(C3CC3)nc2c1 | C#Cc1ccc2c[c]c(C3CC3)nc2c1 + [H] | 4.900
trifluoromethyl: FC(F)(F)c1ccc2ccc(C3CC3)nc2c1 | FC(F)(F)c1ccc2c[c]c(C3CC3)nc2c1 + [H] | 4.905
cyano: N#Cc1ccc2ccc(C3CC3)nc2c1 | N#Cc1ccc2c[c]c(C3CC3)nc2c1 + [H] | 4.907
hydroxy: Oc1ccc2ccc(C3CC3)nc2c1 | Oc1ccc2c[c]c(C3CC3)nc2c1 + [H] | 4.911

bromo: SCCBr | SC[CH]Br + [H] | 4.254
chloromethyl: SCCCCl | SC[CH]CCl + [H] | 4.247
methyl: CCCS | C[CH]CS + [H] | 4.233
tert-butyl: CC(C)(C)CCS | CC(C)(C)[CH]CS + [H] | 4.264
benzyl: SCCCc1ccccc1 | SC[CH]Cc1ccccc1 + [H] | 4.261
2-oxopropyl: CC(=O)CCCS | CC(=O)C[CH]CS + [H] | 4.302
amino: NCCS | N[CH]CS + [H] | 3.932
vinyl: C=CCCS | C=C[CH]CS + [H] | 3.698
H: CCS | [CH2]CS + [H] | 4.364
methoxy: COCCS | CO[CH]CS + [H] | 4.068
cyano: N#CCCS | N#C[CH]CS + [H] | 4.024
4-(trifluoromethyl)phenyl: FC(F)(F)c1ccc(CCS)cc1 | FC(F)(F)c1ccc([CH]CS)cc1 + [H] | 3.813

vinyl: C=Cc1cc(-c2ccc(Cl)cc2)[nH]n1 | C=Cc1[c]c(-c2ccc(Cl)cc2)[nH]n1 + [H] | 5.212
H: Clc1ccc(-c2ccn[nH]2)cc1 | Clc1ccc(-c2[c]cn[nH]2)cc1 + [H] | 5.223
2-hydroxyethyl: OCCc1cc(-c2ccc(Cl)cc2)[nH]n1 | OCCc1[c]c(-c2ccc(Cl)cc2)[nH]n1 + [H] | 5.220
trimethylsilyl: C[Si](C)(C)c1cc(-c2ccc(Cl)cc2)[nH]n1 | C[Si](C)(C)c1[c]c(-c2ccc(Cl)cc2)[nH]n1 + [H] | 5.183
fluoromethyl: FCc1cc(-c2ccc(Cl)cc2)[nH]n1 | FCc1[c]c(-c2ccc(Cl)cc2)[nH]n1 + [H] | 5.238
propargyl: C#CCc1cc(-c2ccc(Cl)cc2)[nH]n1 | C#CCc1[c]c(-c2ccc(Cl)cc2)[nH]n1 + [H] | 5.244